Bond strengths of CS(=O)(=O)c1ccc2ccc(CO)cc2n1 (calculated, isolated molecules, 298.15 K, ±0.6 kcal/mol)

{"bond": "C-H", "radicals_formed": "CS(=O)(=O)c1[c]cc2ccc(CO)cc2n1 + [H] (hydrogen atom)", "bond_dissociation_enthalpy_kcal_per_mol": 116.0}
{"bond": "C-H", "radicals_formed": "CS(=O)(=O)c1ccc2ccc(CO)[c]c2n1 + [H] (hydrogen atom)", "bond_dissociation_enthalpy_kcal_per_mol": 115.1}
{"bond": "C-H", "radicals_formed": "CS(=O)(=O)c1ccc2c[c]c(CO)cc2n1 + [H] (hydrogen atom)", "bond_dissociation_enthalpy_kcal_per_mol": 114.0}
{"bond": "C-H", "radicals_formed": "CS(=O)(=O)c1ccc2[c]cc(CO)cc2n1 + [H] (hydrogen atom)", "bond_dissociation_enthalpy_kcal_per_mol": 113.2}
{"bond": "C-H", "radicals_formed": "CS(=O)(=O)c1c[c]c2ccc(CO)cc2n1 + [H] (hydrogen atom)", "bond_dissociation_enthalpy_kcal_per_mol": 112.8}
{"bond": "O-H", "radicals_formed": "CS(=O)(=O)c1ccc2ccc(C[O])cc2n1 + [H] (hydrogen atom)", "bond_dissociation_enthalpy_kcal_per_mol": 105.6}
{"bond": "C-H", "radicals_formed": "[CH2]S(=O)(=O)c1ccc2ccc(CO)cc2n1 + [H] (hydrogen atom)", "bond_dissociation_enthalpy_kcal_per_mol": 104.7}
{"bond": "C-C", "radicals_formed": "CS(=O)(=O)c1ccc2cc[c]cc2n1 + [CH2]O", "bond_dissociation_enthalpy_kcal_per_mol": 100.0}
{"bond": "C-H", "radicals_formed": "CS(=O)(=O)c1ccc2ccc([CH]O)cc2n1 + [H] (hydrogen atom)", "bond_dissociation_enthalpy_kcal_per_mol": 81.9}
{"bond": "C-O", "radicals_formed": "[CH2]c1ccc2ccc(S(C)(=O)=O)nc2c1 + [OH] (hydroxyl radical)", "bond_dissociation_enthalpy_kcal_per_mol": 80.8}
{"bond": "C-S", "radicals_formed": "C[S](=O)=O + OCc1ccc2cc[c]nc2c1", "bond_dissociation_enthalpy_kcal_per_mol": 75.6}
{"bond": "C-S", "radicals_formed": "[CH3] (methyl radical) + O=[S](=O)c1ccc2ccc(CO)cc2n1", "bond_dissociation_enthalpy_kcal_per_mol": 72.8}